**Conformers, computed (isolated molecules, atoms numbered as in the SMILES, hydrogens last, machine-learned potential, ±0.4 kJ/mol)**

**CO/C(Cc1ccc(C#N)cc1)=N\CCCO**

conformer: shape | energy above the lowest (kJ/mol)
- 1: C1-O2-C3-C4 13°; O2-C3-C4-C5 71°; C3-C4-C5-C6 41°; C3-N13-C14-C15 170°; N13-C14-C15-C16 57°; hydrogen bond O17-H···N13 1.98 Å | 0.00
- 2: C1-O2-C3-C4 13°; O2-C3-C4-C5 71°; C3-C4-C5-C6 -143°; C3-N13-C14-C15 98°; N13-C14-C15-C16 -65° | 3.69
- 3: C1-O2-C3-C4 -13°; O2-C3-C4-C5 -176°; C3-C4-C5-C6 -89°; C3-N13-C14-C15 101°; N13-C14-C15-C16 -64° | 8.56
- 4: C1-O2-C3-C4 -13°; O2-C3-C4-C5 180°; C3-C4-C5-C6 -91°; C3-N13-C14-C15 100°; N13-C14-C15-C16 -64° | 8.57
- 5: C1-O2-C3-C4 5°; O2-C3-C4-C5 76°; C3-C4-C5-C6 -138°; C3-N13-C14-C15 88°; N13-C14-C15-C16 62° | 14.92

**O=C[C@@]12CCC[C@@H]1CCO[C@@H]2/C=N\c1ccccn1**

- 1: O1-C2-C3-C4 -125°; O10-C11-C12-N13 131°; C12-N13-C14-C15 -141°; C2 on C3 equatorial; C4 on C3 axial; C6 on C7 equatorial; C12 on C11 equatorial | 0.00
- 2: O1-C2-C3-C4 -124°; O10-C11-C12-N13 131°; C12-N13-C14-C15 -142°; C2 on C3 equatorial; C4 on C3 axial; C6 on C7 equatorial; C12 on C11 equatorial | 0.15
- 3: O1-C2-C3-C4 -5°; O10-C11-C12-N13 153°; C12-N13-C14-C15 127°; C2 on C3 equatorial; C4 on C3 axial; C6 on C7 equatorial; C12 on C11 equatorial | 1.00
- 4: O1-C2-C3-C4 -147°; O10-C11-C12-N13 154°; C12-N13-C14-C15 132°; C2 on C3 equatorial; C4 on C3 axial; C6 on C7 equatorial; C12 on C11 equatorial | 6.66